House of single atoms of Li, Li16, calculated

Start (Å):
Li (-4.16, -0.04, 0.01); Li (-2.25, 0.04, -0.07); Li (-0.29, 0.01, 0.08); Li (1.72, -0.09, 0.02); Li (3.62, 0.04, 0.03); Li (4.18, 1.41, -0.02); Li (4.06, 3.35, 0.04); Li (4.17, 5.36, -0.02); Li (2.85, 6.83, 0.11); Li (1.61, 8.11, 0.06); Li (0.26, 9.51, 0.04); Li (-1.06, 8.50, 0.03); Li (-2.55, 7.22, 0.07); Li (-3.93, 5.70, -0.02); Li (-4.16, 3.87, 0.03); Li (-4.11, 2.04, -0.15)

Relaxed: Li16
Energy released: 2289 kJ/mol, ±2%

Heated to 2200 K, 1.5 ps at each temperature: Li14 and 2 Li


Spider of single atoms of S, S39

Start (Å):
S (2.49, -0.08, 0.01); S (1.30, 1.83, 0.03); S (-0.49, 2.11, -0.03); S (-2.08, 0.90, 0.06); S (-2.03, -0.87, -0.01); S (-0.58, -2.11, -0.03); S (1.46, -1.88, -0.05); S (4.10, 1.73, 1.07); S (5.84, 2.40, 1.87); S (7.19, 3.10, 0.17); S (8.64, 3.64, -1.62); S (1.50, 4.10, 1.05); S (2.32, 5.91, 1.75); S (2.99, 7.37, 0.14); S (3.47, 8.68, -1.57); S (-1.74, 4.16, 1.03); S (-2.49, 5.78, 1.78); S (-3.02, 7.24, 0.14); S (-3.60, 8.55, -1.61); S (-4.15, 1.71, 1.08); S (-5.93, 2.39, 1.92); S (-7.19, 2.95, 0.07); S (-8.65, 3.57, -1.43); S (-4.08, -1.73, 1.15); S (-5.90, -2.47, 1.85); S (-7.22, -3.07, 0.16); S (-8.57, -3.61, -1.50); S (-1.54, -4.13, 1.10); S (-2.33, -5.88, 1.88); S (-2.90, -7.35, 0.11); S (-3.52, -8.58, -1.56); S (1.77, -4.08, 1.04); S (2.48, -5.87, 1.87); S (3.06, -7.23, 0.11); S (3.67, -8.53, -1.54); S (4.16, -1.70, 1.07); S (5.84, -2.33, 1.96); S (7.45, -2.98, 0.04); S (8.60, -3.43, -1.57)

Relaxed: S8, S7, S6, 3 S4 and 3 S2
Energy released: 743 kcal/mol, ±2%

Relaxed positions (Å):
S 2.03 0.46 -1.20
S 1.40 2.44 -1.85
S -0.11 2.21 -3.13
S -1.85 1.98 -2.00
S -2.23 -0.02 -2.19
S -0.89 -0.94 -0.95
S 0.86 -0.88 -2.09
S 1.64 1.97 4.30
S 2.87 0.75 5.07
S 4.07 1.81 1.75
S 4.67 2.38 0.05
S 1.63 4.57 0.87
S 1.53 5.89 2.23
S 1.18 5.89 -2.58
S -0.07 5.92 -4.01
S -0.03 3.28 1.24
S -0.90 4.05 2.75
S -1.59 5.39 -1.25
S -1.96 5.58 -3.10
S -2.02 0.67 3.94
S -3.67 1.46 3.23
S -3.20 1.61 1.15
S -4.96 1.47 0.27
S -2.21 -1.50 3.60
S -4.03 -1.81 2.90
S -3.80 -1.63 0.78
S -5.42 -0.68 0.19
S -1.20 -4.10 0.97
S -1.12 -4.73 2.77
S 0.47 -6.74 -1.14
S 0.25 -8.32 -2.18
S 0.94 -3.67 0.39
S 1.90 -4.17 2.00
S 2.15 -5.75 -2.06
S 2.65 -6.92 -3.47
S 0.94 -0.98 2.05
S 1.77 -2.26 3.20
S 4.45 -1.60 0.42
S 4.18 -2.89 -0.94

Heated to 2200 K, 1.5 ps at each temperature: S8, S7, 3 S4, 2 S3 and 3 S2


Spiral of single atoms of C, H, N and O, C8H7N7O7

Start (Å):
C (-0.35, 0.68, -0.07); N (-1.19, -0.08, -0.01); O (-0.88, -1.21, 0.05); H (0.05, -1.68, 0.10); C (1.12, -1.49, -0.00); N (2.05, -0.64, 0.06); O (2.26, 0.46, 0.03); H (1.89, 1.62, -0.02); C (0.93, 2.45, -0.09); N (0.05, 2.76, 0.02); O (-0.99, 2.62, -0.01); H (-2.08, 2.20, 0.06); C (-2.97, 1.18, 0.01); N (-3.29, 0.28, 0.05); O (-3.29, -0.88, -0.07); H (-2.94, -2.05, -0.01); C (-2.23, -2.81, 0.13); N (-1.18, -3.57, -0.07); O (-0.27, -3.97, -0.04); H (0.91, -3.80, 0.07); C (2.04, -3.52, -0.01); N (2.98, -2.68, 0.03); O (3.75, -1.98, -0.06); H (4.20, -0.95, 0.14); C (4.47, 0.18, -0.03); N (4.42, 1.18, 0.03); O (3.92, 2.37, -0.01); H (3.24, 3.35, 0.04); C (2.42, 4.16, 0.02)

Relaxed: C2HNO and 6 CHNO
Energy released: 44.2 eV, ±2%


Star of single atoms of C, H, N and O, C5H8N4O4

Start (Å):
C (-0.13, 4.45, 0.06); C (-0.35, 3.16, 0.02); C (-0.77, 2.01, 0.02); H (-1.18, 0.69, 0.00); H (-1.52, -0.44, 0.05); H (-1.95, -1.70, 0.05); H (-2.31, -2.97, -0.08); N (-1.19, -2.52, 0.06); N (-0.03, -1.80, -0.05); H (1.01, -1.02, -0.08); C (1.92, -0.35, -0.01); H (2.93, 0.38, -0.01); O (4.04, 1.25, -0.05); H (1.95, 1.30, -0.03); O (0.67, 1.46, 0.01); C (-1.93, 1.37, 0.08); N (-3.12, 1.49, 0.07); N (-3.00, 0.47, 0.03); H (1.17, -2.62, -0.05); O (2.21, -3.37, 0.01); O (1.97, -1.62, 0.06)

Relaxed: C4HN2O, H4N2O, H2 (hydrogen), CO and HO
Energy released: 3316 kJ/mol, ±2%

Heated to 2200 K, 1.5 ps at each temperature: C4HO, H2N2, H2O (water), H2, CO and 2 other small pieces